Heats of reaction, computed (isolated molecules, 298.15 K, machine-learned potential, ±0.8 kcal/mol):

reaction: reaction enthalpy (kcal/mol) | ΔG (kcal/mol)
C=COC(C=CC(C)C)CC(=O)O + CN = C=COC(C=CC(C)C)CC(=O)NC + O: -7.3 | -6.8
C=COC(C=CC(C)C)CC(=O)O = C=COC(C)C=CC(C)C + O=C=O: -7.7 | -18.5
C=COC(C=CC(F)F)c1cccs1 + C=CC=C = C=COC(c1cccs1)C1CC=CCC1C(F)F: -43.6 | -28.0
C=COC(C=CC(F)F)c1cccs1 + O[N+](=O)[O-] = C=COC(C=CC(F)F)c1cc([N+](=O)[O-])cs1 + O: -28.7 | -27.0
C=COC(C=CC(N)=O)C(=O)O + CO = C=COC(C=CC(N)=O)C(=O)OC + O: -2.2 | -1.3
C=COC(C=CC(N)=O)C(=O)O + O = CC(O)OC(C=CC(N)=O)C(=O)O: -16.1 | -6.6